# Calculated geometry and vibrations (gas phase, Å, at the energy minimum)

## CC[C@@H]1C[C@@](Cl)(SCC2(NC(C)=O)CCC2)CCN1, C14H25ClN2OS

44
C14H25ClN2OS
H -0.113 -1.084 -0.716
Cl -0.181 -1.210 2.947
H 1.997 0.395 2.094
C -2.831 -1.369 -2.467
H 1.858 0.380 0.346
H 3.882 -1.915 4.332
H -2.403 3.255 0.575
H 4.356 -0.714 3.135
N 2.176 -2.398 0.088
C -2.487 3.129 -0.503
C -1.753 4.130 -1.424
H -2.971 -1.571 -3.525
N -2.427 0.804 -1.458
H -0.340 2.906 -2.724
C -1.350 2.942 -2.326
H -0.894 4.582 -0.931
H 2.764 -0.635 3.893
S -0.787 0.968 1.273
H 0.193 0.957 -0.939
H -1.204 -1.870 0.432
C 2.961 -2.204 2.399
C 3.520 -1.313 3.500
H 0.501 -3.446 -0.547
H -2.297 -2.213 -2.033
C -0.398 1.664 -0.359
H 3.604 -1.065 0.740
H 0.674 -3.322 1.193
C 2.648 -1.454 1.104
H -3.195 0.569 -0.854
H 2.295 -1.989 -0.831
C -1.973 -0.137 -2.322
H -2.060 2.785 -3.135
H 0.194 2.569 -0.223
C -0.169 -1.568 0.263
C 1.721 -0.228 1.244
H -2.352 4.916 -1.873
C -1.664 1.992 -1.145
H -3.538 3.041 -0.776
C 0.233 -0.548 1.316
H 2.076 -2.722 2.766
O -0.930 0.004 -2.945
H 3.688 -2.972 2.136
C 0.776 -2.768 0.260
H -3.799 -1.273 -1.981

Harmonic vibrations (cm^-1): 25, 37, 53, 60, 76, 82, 88, 101, 117, 151, 156, 171, 200, 217, 228, 244, 271, 294, 302, 339, 353, 363, 380, 386, 406, 420, 425, 469, 496, 524, 578, 589, 639, 649, 677, 757, 768, 772, 775, 804, 809, 815, 862, 897, 902, 907, 931, 936, 942, 958, 966, 991, 1008, 1023, 1039, 1059, 1065, 1068, 1085, 1090, 1116, 1143, 1155, 1176, 1198, 1201, 1214, 1232, 1241, 1258, 1267, 1270, 1279, 1282, 1296, 1307, 1309, 1332, 1343, 1349, 1368, 1377, 1396, 1404, 1412, 1418, 1467, 1470, 1478, 1478, 1485, 1490, 1493, 1499, 1500, 1503, 1509, 1514, 1521, 1542, 1728, 3024, 3032, 3037, 3040, 3054, 3056, 3059, 3061, 3062, 3078, 3082, 3093, 3096, 3105, 3106, 3116, 3118, 3122, 3125, 3134, 3134, 3147, 3152, 3507, 3640
Zero-point energy: 1005 kJ/mol
Entropy at 298.15 K (vibrations below 60 cm^-1 counted as 60): 626.6 J/(mol K)
Rotational constants (GHz): 0.527, 0.194, 0.173

## CC[C@@H]1C[C@@H](Cl)C[C@H](Cc2cccc(C)c2)C[C@H]1C(F)(F)F, C18H24ClF3

46
C18H24ClF3
H 0.562 -2.686 1.589
H 0.673 -0.028 -0.261
H -2.052 -0.026 -2.678
H -0.522 -2.275 -0.370
C 0.494 3.115 -2.799
C -0.321 0.296 2.914
H -0.535 3.468 -2.864
H 0.301 2.330 -0.803
H -1.745 1.600 -3.205
H -1.406 -1.684 -1.742
C 2.018 -0.156 3.282
C 0.657 -1.735 2.101
C 3.080 -2.295 2.468
C -1.772 -1.287 1.584
C 1.903 -1.374 2.618
C -1.975 0.772 0.159
C 0.256 -0.448 -1.180
C 1.374 -1.288 -1.758
H -1.863 -2.375 1.559
C -0.919 -1.366 -0.821
C -1.959 -0.754 0.147
H 2.984 -3.157 3.130
C -0.460 -0.910 2.221
F 0.984 -1.965 -2.850
H 1.006 1.606 3.971
H -2.593 -0.910 2.198
H -1.181 0.941 3.044
C 0.650 1.991 -1.782
C -1.588 0.911 -2.376
H 0.796 2.782 -3.793
H -2.686 1.116 0.912
F 1.830 -2.197 -0.883
H 1.708 1.759 -1.663
H -2.948 -1.089 -0.176
H 2.976 0.143 3.688
H 4.009 -1.785 2.716
F 2.431 -0.546 -2.122
H 1.117 3.966 -2.529
C 0.909 0.670 3.438
H 0.296 0.406 -3.154
H -2.149 2.519 -1.053
C -2.321 1.449 -1.157
H -0.998 1.145 0.472
C -0.084 0.703 -2.172
Cl -4.095 1.316 -1.464
H 3.155 -2.669 1.448

Harmonic vibrations (cm^-1): 20, 27, 36, 54, 67, 69, 78, 94, 112, 139, 173, 198, 202, 222, 230, 242, 255, 288, 312, 328, 346, 364, 382, 403, 418, 446, 467, 490, 509, 525, 532, 537, 574, 584, 613, 654, 687, 720, 724, 750, 779, 805, 821, 833, 869, 899, 906, 908, 915, 924, 940, 960, 990, 994, 999, 1016, 1025, 1045, 1051, 1064, 1066, 1084, 1108, 1118, 1131, 1144, 1161, 1180, 1190, 1193, 1200, 1214, 1226, 1235, 1259, 1265, 1278, 1292, 1302, 1306, 1322, 1327, 1338, 1346, 1355, 1366, 1370, 1377, 1388, 1394, 1407, 1417, 1419, 1421, 1435, 1465, 1490, 1492, 1496, 1496, 1502, 1507, 1509, 1516, 1528, 1532, 1636, 1656, 3025, 3031, 3036, 3038, 3040, 3042, 3046, 3054, 3068, 3074, 3082, 3083, 3085, 3090, 3105, 3107, 3111, 3117, 3119, 3129, 3162, 3170, 3178, 3197
Zero-point energy: 1024 kJ/mol
Entropy at 298.15 K (vibrations below 60 cm^-1 counted as 60): 637.8 J/(mol K)
Rotational constants (GHz): 0.316, 0.209, 0.163

## CC[C@@H]1C[C@@H](Cl)C[C@@]2(C(=O)OC)OCOC[C@@H]12, C12H19ClO4

36
C12H19ClO4
H 0.100 4.304 -0.518
H 1.446 -0.814 2.099
H -1.409 0.173 1.882
C -0.671 -1.166 -0.499
H 3.317 -0.700 1.187
H -1.950 0.577 -0.259
H -0.190 -2.515 1.132
C 0.249 1.820 0.247
H 4.286 0.370 0.124
C 1.822 -1.556 -0.692
H -3.891 -0.303 -1.545
O -0.437 2.349 1.086
C -0.240 3.552 -1.225
H -1.509 0.211 -1.911
H -3.505 -1.390 -0.221
C -0.886 -1.699 0.924
O 3.087 -0.931 -0.829
Cl -0.890 -1.303 3.602
H 0.024 3.827 -2.239
H -0.678 -2.031 -1.173
C 1.026 0.515 0.460
H 1.823 -2.189 0.204
O 2.389 0.945 0.359
C -1.806 -0.245 -0.964
C -0.664 -0.613 1.959
H 1.691 -2.196 -1.562
H -1.315 3.426 -1.125
C -3.129 -0.976 -1.156
C 0.733 -0.026 1.860
H 0.756 0.022 -1.597
H 0.862 0.777 2.582
H -1.888 -2.111 1.031
C 3.320 -0.102 0.267
H -3.015 -1.799 -1.863
C 0.712 -0.511 -0.647
O 0.428 2.308 -0.980

Harmonic vibrations (cm^-1): 53, 57, 68, 93, 114, 137, 150, 165, 177, 215, 223, 248, 259, 272, 314, 318, 335, 355, 379, 417, 423, 453, 486, 517, 543, 610, 684, 693, 761, 782, 806, 833, 853, 885, 908, 958, 968, 992, 1000, 1032, 1041, 1057, 1064, 1080, 1082, 1088, 1121, 1130, 1171, 1182, 1184, 1197, 1214, 1227, 1245, 1264, 1268, 1281, 1300, 1313, 1316, 1329, 1348, 1356, 1370, 1378, 1389, 1403, 1406, 1414, 1420, 1441, 1479, 1481, 1496, 1498, 1500, 1506, 1510, 1513, 1518, 1530, 1788, 2988, 2999, 3003, 3034, 3038, 3054, 3063, 3072, 3073, 3076, 3104, 3109, 3113, 3121, 3125, 3138, 3146, 3153, 3181
Zero-point energy: 808 kJ/mol
Entropy at 298.15 K (vibrations below 60 cm^-1 counted as 60): 542.2 J/(mol K)
Rotational constants (GHz): 0.461, 0.374, 0.322